Heats of reaction, computed (gas phase, 298.15 K, ±1.7 to 4 kJ/mol)

reaction                                                                                   type                                             reaction enthalpy (kJ/mol)  Gibbs energy of reaction (kJ/mol)  log10 K
N#CCC(F)C(F)F + ClCl → N#CC(Cl)C(F)C(F)F + Cl                                              chlorination of a saturated carbon               -86                         -83                                14.5
N#CCC(F)C(F)F + ClCl → N#CCC(F)C(F)(F)Cl + Cl                                              chlorination of a saturated carbon               -116                        -112                               19.7
N#CCC(F)C(F)F + C → CCC#N + FCC(F)F                                                        exchange of groups with methane                  15                          6                                  -1.1
N#CCC(F)C(F)F + O → NC(=O)CC(F)C(F)F                                                       addition of water to the C≡N bond                -84                         -38                                6.6
N#CCC(F)C(F)F + C → C#N + CCC(F)C(F)F                                                      exchange of groups with methane                  25                          24                                 -4.2
N#CCC(F)CC1CCC1 + C → CCC1CCC1 + N#CCCF                                                    exchange of groups with methane                  35                          25                                 -4.4
N#CCC(F)CC1CCC1 + [H][H] → CCCCCC(F)CC#N                                                   opening of the four-membered ring with hydrogen  -137                        -104                               18.2
N#CCC(F)CC1CCC1 + ClCl → N#CCC(F)CC1(Cl)CCC1 + Cl                                          chlorination of a saturated carbon               -136                        -130                               22.8
N#CCC(F)CC1CCC1 + C → CCC#N + FCCC1CCC1                                                    exchange of groups with methane                  25                          16                                 -2.8
N#CCC(F)CC1CCC1 + [H][H] → CCC(C)CC(F)CC#N                                                 opening of the four-membered ring with hydrogen  -141                        -111                               19.4
N#CCC(F)CC1CCC1 + ClCl → N#CCC(F)CC1CC(Cl)C1 + Cl                                          chlorination of a saturated carbon               -132                        -129                               22.6
N#CCC(F)CC1CCC1 + O → NC(=O)CC(F)CC1CCC1                                                   addition of water to the C≡N bond                -76                         -28                                4.9
N#Cc1ccc(C(F)CS)cc1 + ClCl → N#Cc1ccc(C(F)(Cl)CS)cc1 + Cl                                  chlorination of a saturated carbon               -125                        -121                               21.3
N#Cc1ccc(C(F)CS)cc1 + ClCl → N#Cc1ccc(C(F)C(S)Cl)cc1 + Cl                                  chlorination of a saturated carbon               -109                        -105                               18.3
N#Cc1ccc(C(F)CS)cc1 + O[N+](=O)[O-] → N#Cc1ccc(C(F)CS)cc1[N+](=O)[O-] + O                  nitration of the aromatic ring with nitric acid  -96                         -88                                15.4
N#Cc1ccc(C(F)CS)cc1 + C → CC(F)c1ccc(C#N)cc1 + CS                                          exchange of groups with methane                  12                          3                                  -0.5
N#Cc1ccc(C(F)CS)cc1 + O → NC(=O)c1ccc(C(F)CS)cc1                                           addition of water to the C≡N bond                -75                         -27                                4.7
N#Cc1ccc(C(F)CS)cc1 + O[N+](=O)[O-] → N#Cc1ccc(C(F)CS)c([N+](=O)[O-])c1 + O                nitration of the aromatic ring with nitric acid  -104                        -97                                17.0
N#Cc1ccc(C(F)CS)cc1 + C → Cc1ccc(C#N)cc1 + FCCS                                            exchange of groups with methane                  20                          7                                  -1.2
N#Cc1ccc(C(F)CS)cc1 + ClCl → N#Cc1ccc(C(F)CS)cc1Cl + Cl                                    chlorination of the aromatic ring                -113                        -110                               19.3
N#Cc1ccc(C(F)Cc2ccncc2)cc1 + C → Cc1ccc(C#N)cc1 + FCCc1ccncc1                              exchange of groups with methane                  23                          6                                  -1.1
N#Cc1ccc(C(F)Cc2ccncc2)cc1 + ClCl → N#Cc1ccc(C(F)C(Cl)c2ccncc2)cc1 + Cl                    chlorination of a saturated carbon               -113                        -109                               19.1
N#Cc1ccc(C(F)Cc2ccncc2)cc1 + O → NC(=O)c1ccc(C(F)Cc2ccncc2)cc1                             addition of water to the C≡N bond                -75                         -27                                4.7
N#Cc1ccc(C(F)Cc2ccncc2)cc1 + ClCl → N#Cc1ccc(C(F)Cc2ccncc2)c(Cl)c1 + Cl                    chlorination of the aromatic ring                -120                        -115                               20.2
N#Cc1ccc(C(F)Cc2ccncc2)cc1 + ClCl → N#Cc1ccc(C(F)Cc2ccncc2Cl)cc1 + Cl                      chlorination of the aromatic ring                -122                        -118                               20.7
N#Cc1ccc(C(F)Cc2ccncc2)cc1 + ClCl → N#Cc1ccc(C(F)(Cl)Cc2ccncc2)cc1 + Cl                    chlorination of a saturated carbon               -127                        -123                               21.5
N#Cc1ccc(C(F)Cc2ccncc2)cc1 + O[N+](=O)[O-] → N#Cc1ccc(C(F)Cc2ccnc([N+](=O)[O-])c2)cc1 + O  nitration of the aromatic ring with nitric acid  -119                        -111                               19.5
N#Cc1ccc(C(F)Cc2ccncc2)cc1 + C → CCc1ccncc1 + N#Cc1ccc(CF)cc1                              exchange of groups with methane                  33                          18                                 -3.2
NC(=O)CC(F)Cc1ccccc1 + ClCl → NC(=O)CC(F)Cc1cccc(Cl)c1 + Cl                                chlorination of the aromatic ring                -122                        -120                               21.1
NC(=O)CC(F)Cc1ccccc1 + ClCl → NC(=O)CC(F)Cc1ccccc1Cl + Cl                                  chlorination of the aromatic ring                -120                        -119                               20.8
NC(=O)CC(F)Cc1ccccc1 + O → N + O=C(O)CC(F)Cc1ccccc1                                        hydrolysis of the C(=O)-N bond                   12                          12                                 -2.1
NC(=O)CC(F)Cc1ccccc1 + ClCl → NC(=O)CC(F)(Cl)Cc1ccccc1 + Cl                                chlorination of a saturated carbon               -130                        -126                               22.1
NC(=O)CC(F)Cc1ccccc1 + O[N+](=O)[O-] → NC(=O)CC(F)Cc1cccc([N+](=O)[O-])c1 + O              nitration of the aromatic ring with nitric acid  -124                        -117                               20.5
NC(=O)CC(F)Cc1ccccc1 + ClCl → NC(=O)CC(F)C(Cl)c1ccccc1 + Cl                                chlorination of a saturated carbon               -113                        -110                               19.2
NC(=O)CC(F)Cc1ccccc1 + C → CCC(F)Cc1ccccc1 + NC=O                                          exchange of groups with methane                  40                          26                                 -4.6
NC(=O)CC(F)Cc1ccccc1 + C → CCc1ccccc1 + NC(=O)CCF                                          exchange of groups with methane                  36                          22                                 -3.9
NC(=O)CC(F)OC(F)(F)F + ClCl → NC(=O)CC(F)(Cl)OC(F)(F)F + Cl                                chlorination of a saturated carbon               -100                        -95                                16.6
NC(=O)CC(F)OC(F)(F)F + C → CCC(N)=O + FCOC(F)(F)F                                          exchange of groups with methane                  34                          20                                 -3.5
NC(=O)CC(F)OC(F)(F)F + C → CCC(F)OC(F)(F)F + NC=O                                          exchange of groups with methane                  28                          19                                 -3.2
NC(=O)CC(F)OC(F)(F)F + O → N + O=C(O)CC(F)OC(F)(F)F                                        hydrolysis of the C(=O)-N bond                   7                           8                                  -1.5
NC(=O)CC(F)OC(F)(F)F + ClCl → NC(=O)C(Cl)C(F)OC(F)(F)F + Cl                                chlorination of a saturated carbon               -105                        -101                               17.7
NC(F)COc1ccccc1 + ClCl → NC(F)COc1ccc(Cl)cc1 + Cl                                          chlorination of the aromatic ring                -118                        -115                               20.1
NC(F)COc1ccccc1 + ClCl → NC(F)COc1cccc(Cl)c1 + Cl                                          chlorination of the aromatic ring                -123                        -121                               21.1
NC(F)COc1ccccc1 + ClCl → NC(F)(Cl)COc1ccccc1 + Cl                                          chlorination of a saturated carbon               -128                        -124                               21.8
NC(F)COc1ccccc1 + C → CCOc1ccccc1 + NCF                                                    exchange of groups with methane                  22                          12                                 -2.1
NC(F)COc1ccccc1 + O[N+](=O)[O-] → NC(F)COc1ccccc1[N+](=O)[O-] + O                          nitration of the aromatic ring with nitric acid  -109                        -102                               18.0
NC(F)COc1ccccc1 + C → CC(N)F + COc1ccccc1                                                  exchange of groups with methane                  14                          4                                  -0.8
NC(F)COc1ccccc1 + O[N+](=O)[O-] → NC(F)COc1ccc([N+](=O)[O-])cc1 + O                        nitration of the aromatic ring with nitric acid  -131                        -124                               21.8
NC(F)COc1ccccc1 + ClCl → NC(F)C(Cl)Oc1ccccc1 + Cl                                          chlorination of a saturated carbon               -125                        -121                               21.3
NCC(F)Cc1ccc(F)cc1 + ClCl → NCC(F)Cc1ccc(F)cc1Cl + Cl                                      chlorination of the aromatic ring                -123                        -120                               21.0
NCC(F)Cc1ccc(F)cc1 + ClCl → NCC(F)C(Cl)c1ccc(F)cc1 + Cl                                    chlorination of a saturated carbon               -120                        -116                               20.3
NCC(F)Cc1ccc(F)cc1 + O[N+](=O)[O-] → NCC(F)Cc1ccc(F)c([N+](=O)[O-])c1 + O                  nitration of the aromatic ring with nitric acid  -102                        -94                                16.5
NCC(F)Cc1ccc(F)cc1 + ClCl → NC(Cl)C(F)Cc1ccc(F)cc1 + Cl                                    chlorination of a saturated carbon               -146                        -140                               24.6
NCC(F)Cc1ccc(F)cc1 + C → CC(F)CN + Cc1ccc(F)cc1                                            exchange of groups with methane                  9                           -2                                 0.4
NCC(F)Cc1ccc(F)cc1 + ClCl → NCC(F)Cc1ccc(F)c(Cl)c1 + Cl                                    chlorination of the aromatic ring                -115                        -111                               19.5
NCC(F)Cc1ccc(F)cc1 + C → CCc1ccc(F)cc1 + NCCF                                              exchange of groups with methane                  30                          20                                 -3.4
NCC(F)Cc1ccc(F)cc1 + O[N+](=O)[O-] → NCC(F)Cc1ccc(F)cc1[N+](=O)[O-] + O                    nitration of the aromatic ring with nitric acid  -116                        -107                               18.7
NCC(F)Cl → NC=CF + Cl                                                                      loss of hydrogen chloride                        56                          11                                 -2.0
NCC(F)Cl + C → CC(F)Cl + CN                                                                exchange of groups with methane                  21                          12                                 -2.1
NCC(F)Cl + C → CCN + FCCl                                                                  exchange of groups with methane                  39                          30                                 -5.2
NCC(F)Cl + ClCl → NCC(F)(Cl)Cl + Cl                                                        chlorination of a saturated carbon               -118                        -114                               20.0
NCC(F)Cl + ClCl → NC(Cl)C(F)Cl + Cl                                                        chlorination of a saturated carbon               -130                        -126                               22.1
NCC(F)Cl + O → NCC(O)F + Cl                                                                exchange of chlorine for hydroxyl                -22                         -18                                3.1
NCCC(F)S + C → CC(F)S + CCN                                                                exchange of groups with methane                  12                          4                                  -0.6
NCCC(F)S + ClCl → NCCC(F)(S)Cl + Cl                                                        chlorination of a saturated carbon               -116                        -112                               19.6
NCCC(F)S + C → CCC(F)S + CN                                                                exchange of groups with methane                  20                          12                                 -2.0
NCCC(F)S + ClCl → NCC(Cl)C(F)S + Cl                                                        chlorination of a saturated carbon               -121                        -117                               20.5
Nc1ccc(C(F)CC(=O)O)cc1 + ClCl → Nc1ccc(C(F)(Cl)CC(=O)O)cc1 + Cl                            chlorination of a saturated carbon               -120                        -116                               20.4
Nc1ccc(C(F)CC(=O)O)cc1 + O[N+](=O)[O-] → Nc1ccc(C(F)CC(=O)O)cc1[N+](=O)[O-] + O            nitration of the aromatic ring with nitric acid  -133                        -126                               22.1
Nc1ccc(C(F)CC(=O)O)cc1 + O[N+](=O)[O-] → Nc1ccc(C(F)CC(=O)O)c([N+](=O)[O-])c1 + O          nitration of the aromatic ring with nitric acid  -116                        -109                               19.1
Nc1ccc(C(F)CC(=O)O)cc1 + ClCl → Nc1ccc(C(F)CC(=O)O)cc1Cl + Cl                              chlorination of the aromatic ring                -127                        -124                               21.6
Nc1ccc(C(F)CC(=O)O)cc1 → CC(F)c1ccc(N)cc1 + O=C=O                                          loss of carbon dioxide                           -32                         -78                                13.6
Nc1ccc(C(F)CC(=O)O)cc1 + CO → COC(=O)CC(F)c1ccc(N)cc1 + O                                  esterification with methanol                     -22                         -16                                2.8
Nc1ccc(C(F)CC(=O)O)cc1 + CN → CNC(=O)CC(F)c1ccc(N)cc1 + O                                  condensation of the acid with methylamine        -33                         -29                                5.2
Nc1ccc(C(F)CC(=O)O)cc1 + ClCl → Nc1ccc(C(F)C(Cl)C(=O)O)cc1 + Cl                            chlorination of a saturated carbon               -101                        -99                                17.3
O=C(O)C(F)Cc1ccc(F)cc1 + C → CC(=O)O + FCCc1ccc(F)cc1                                      exchange of groups with methane                  5                           -9                                 1.6
O=C(O)C(F)Cc1ccc(F)cc1 + ClCl → O=C(O)C(F)C(Cl)c1ccc(F)cc1 + Cl                            chlorination of a saturated carbon               -110                        -108                               18.8
O=C(O)C(F)Cc1ccc(F)cc1 → FCCc1ccc(F)cc1 + O=C=O                                            loss of carbon dioxide                           -33                         -81                                14.2
O=C(O)C(F)Cc1ccc(F)cc1 + ClCl → O=C(O)C(F)Cc1ccc(F)c(Cl)c1 + Cl                            chlorination of the aromatic ring                -111                        -108                               19.0
O=C(O)C(F)Cc1ccc(F)cc1 + C → CCc1ccc(F)cc1 + O=C(O)CF                                      exchange of groups with methane                  31                          18                                 -3.2
O=C(O)C(F)Cc1ccc(F)cc1 + ClCl → O=C(O)C(F)Cc1ccc(F)cc1Cl + Cl                              chlorination of the aromatic ring                -118                        -117                               20.4
O=C(O)C(F)Cc1ccc(F)cc1 + CN → CNC(=O)C(F)Cc1ccc(F)cc1 + O                                  condensation of the acid with methylamine        -51                         -48                                8.3
O=C(O)C(F)Cc1ccc(F)cc1 + ClCl → O=C(O)C(F)(Cl)Cc1ccc(F)cc1 + Cl                            chlorination of a saturated carbon               -119                        -115                               20.2